Computed vibrations (isolated molecules, harmonic)

**C#CC[C@@H](NCc1ccccc1)C(=O)O, C12H13NO2**

Vibrational wavenumbers, cm⁻¹: 30, 42, 46, 73, 75, 108, 155, 214, 260, 278, 344, 349, 384, 410, 429, 485, 520, 568, 601, 624, 628, 644, 664, 711, 753, 769, 776, 832, 854, 861, 875, 922, 931, 949, 989, 1009, 1017, 1019, 1048, 1055, 1083, 1118, 1152, 1175, 1200, 1220, 1236, 1239, 1251, 1303, 1334, 1354, 1362, 1366, 1383, 1441, 1474, 1488, 1490, 1510, 1533, 1634, 1653, 1840, 2172, 3051, 3056, 3069, 3101, 3120, 3166, 3168, 3188, 3199, 3210, 3461, 3475, 3490
Zero-point energy: 598.6 kJ/mol
Entropy at 298.15 K (vibrations below 60 cm^-1 counted as 60): 496.7 J/(mol K)
Rotational constants (GHz): 1.053, 0.381, 0.346

**CC(=O)C[C@@H](C)[C@@H]1CCC[C@H](/C=N/O)C1, C12H21NO2**

Vibrational wavenumbers, cm⁻¹: 33, 42, 50, 69, 98, 104, 115, 159, 171, 202, 224, 232, 246, 295, 315, 331, 372, 394, 425, 447, 463, 472, 484, 498, 556, 606, 652, 798, 817, 849, 854, 877, 886, 920, 938, 954, 965, 969, 974, 994, 1018, 1041, 1069, 1094, 1110, 1122, 1136, 1156, 1170, 1190, 1197, 1235, 1258, 1264, 1278, 1295, 1306, 1309, 1324, 1336, 1361, 1369, 1382, 1386, 1393, 1399, 1404, 1413, 1417, 1447, 1456, 1474, 1486, 1487, 1488, 1496, 1504, 1508, 1515, 1704, 1775, 2988, 3008, 3010, 3013, 3021, 3026, 3033, 3041, 3043, 3046, 3061, 3068, 3076, 3078, 3082, 3097, 3105, 3112, 3123, 3163, 3844
Zero-point energy: 835.4 kJ/mol
Entropy at 298.15 K (vibrations below 60 cm^-1 counted as 60): 545.0 J/(mol K)
Rotational constants (GHz): 0.965, 0.252, 0.228

**CC(=O)C[C@@H](C)[C@H]1CCC[C@@H](/C=N/O)C1, C12H21NO2**

Vibrational wavenumbers, cm⁻¹: 21, 40, 66, 81, 90, 117, 128, 142, 164, 210, 243, 252, 264, 296, 307, 341, 367, 388, 414, 429, 463, 475, 484, 492, 567, 619, 694, 788, 822, 840, 860, 875, 885, 912, 934, 952, 960, 969, 979, 996, 1013, 1045, 1053, 1082, 1098, 1117, 1132, 1160, 1165, 1192, 1207, 1222, 1247, 1275, 1285, 1291, 1304, 1316, 1331, 1346, 1359, 1374, 1382, 1388, 1396, 1401, 1411, 1418, 1421, 1439, 1457, 1474, 1485, 1486, 1488, 1495, 1504, 1510, 1512, 1702, 1772, 2988, 3012, 3013, 3019, 3021, 3024, 3034, 3038, 3041, 3041, 3060, 3069, 3072, 3080, 3085, 3099, 3105, 3112, 3117, 3162, 3849
Zero-point energy: 835.7 kJ/mol
Entropy at 298.15 K (vibrations below 60 cm^-1 counted as 60): 540.4 J/(mol K)
Rotational constants (GHz): 0.747, 0.323, 0.280

**O=C(CO)COP(=O)(O)O, C3H7O6P**

Vibrational wavenumbers, cm⁻¹: 33, 66, 89, 122, 201, 228, 250, 270, 342, 354, 355, 409, 450, 460, 488, 539, 560, 705, 792, 853, 907, 934, 976, 1058, 1068, 1083, 1139, 1158, 1192, 1259, 1316, 1320, 1327, 1418, 1460, 1466, 1494, 1774, 3009, 3041, 3047, 3113, 3704, 3751, 3860
Zero-point energy: 319.6 kJ/mol
Entropy at 298.15 K (vibrations below 60 cm^-1 counted as 60): 433.4 J/(mol K)
Rotational constants (GHz): 2.954, 0.620, 0.585

**CB(C)C[C@@H]1CO1, C5H11BO**

Vibrational wavenumbers, cm⁻¹: 42, 58, 78, 114, 150, 283, 301, 333, 385, 469, 651, 668, 704, 796, 850, 863, 879, 959, 960, 1071, 1089, 1124, 1159, 1178, 1190, 1232, 1284, 1300, 1334, 1342, 1407, 1458, 1462, 1467, 1475, 1481, 1534, 2995, 3005, 3012, 3045, 3075, 3077, 3107, 3116, 3121, 3122, 3201
Zero-point energy: 400.8 kJ/mol
Entropy at 298.15 K (vibrations below 60 cm^-1 counted as 60): 396.4 J/(mol K)
Rotational constants (GHz): 5.226, 1.472, 1.276

**C=CC(=N)Cc1ccccc1, C10H11N**

Vibrational wavenumbers, cm⁻¹: 30, 47, 88, 143, 212, 267, 338, 405, 410, 461, 492, 541, 626, 628, 672, 711, 749, 836, 850, 861, 904, 936, 947, 987, 991, 995, 1007, 1020, 1032, 1051, 1102, 1157, 1173, 1200, 1203, 1236, 1304, 1318, 1334, 1364, 1413, 1459, 1478, 1489, 1535, 1634, 1646, 1656, 1689, 3039, 3082, 3157, 3174, 3174, 3183, 3189, 3198, 3209, 3247, 3435
Zero-point energy: 482.8 kJ/mol
Entropy at 298.15 K (vibrations below 60 cm^-1 counted as 60): 413.5 J/(mol K)
Rotational constants (GHz): 3.017, 0.570, 0.563